Proton affinities, calculated (isolated molecules, 298.15 K, from a machine-learned potential, ±0.5 kcal/mol)

**NCc1cccc(C(=O)NCF)c1**

ion formed,atom,proton affinity (kcal/mol)
[NH3+]Cc1cccc(C(=O)NCF)c1,N,218.5
NCc1cccc(C(=[OH+])NCF)c1,O,213.2

**OCC(Br)c1cccs1**

ion formed,atom,proton affinity (kcal/mol)
[OH2+]CC(Br)c1cccs1,O,189.2

**FC(F)Nc1cnns1**

ion formed,atom,proton affinity (kcal/mol)
FC(F)Nc1c[nH+]ns1,N,211.1
FC(F)Nc1cn[nH+]s1,N,209.4
FC(F)[NH2+]c1cnns1,N,180.5